Effects of one substituent, computed (gas phase, 298.15 K, ±0.02 eV):

Bond dissociation enthalpy:

| substituent | molecule | product | bond dissociation enthalpy (eV) |
| --- | --- | --- | --- |
| aminomethyl | NCc1ccc(CCl)cc1 | NCc1c[c]c(CCl)cc1 + [H] | 4.890 |
| methoxy | COc1ccc(CCl)cc1 | COc1c[c]c(CCl)cc1 + [H] | 4.891 |
| ethyl | CCc1ccc(CCl)cc1 | CCc1c[c]c(CCl)cc1 + [H] | 4.897 |
| H | ClCc1ccccc1 (chloromethylbenzene) | ClCc1[c]cccc1 + [H] | 4.905 |
| acetoxy | CC(=O)Oc1ccc(CCl)cc1 | CC(=O)Oc1c[c]c(CCl)cc1 + [H] | 4.916 |
| trifluoromethyl | FC(F)(F)c1ccc(CCl)cc1 | FC(F)(F)c1c[c]c(CCl)cc1 + [H] | 4.933 |
| cyano | N#Cc1ccc(CCl)cc1 | N#Cc1c[c]c(CCl)cc1 + [H] | 4.936 |
| nitro | O=[N+]([O-])c1ccc(CCl)cc1 | O=[N+]([O-])c1c[c]c(CCl)cc1 + [H] | 4.940 |

| substituent | molecule | product | bond dissociation enthalpy (eV) |
| --- | --- | --- | --- |
| 2-thienyl | O=[N+]([O-])c1ccc(CSSCc2cccs2)cc1 | O=[N+]([O-])c1ccc(CSS[CH]c2cccs2)cc1 + [H] | 3.526 |
| propynyl | CC#CCSSCc1ccc([N+](=O)[O-])cc1 | CC#C[CH]SSCc1ccc([N+](=O)[O-])cc1 + [H] | 3.623 |
| carboxy | O=C(O)CSSCc1ccc([N+](=O)[O-])cc1 | O=C(O)[CH]SSCc1ccc([N+](=O)[O-])cc1 + [H] | 3.819 |
| methylsulfonyl | CS(=O)(=O)CSSCc1ccc([N+](=O)[O-])cc1 | CS(=O)(=O)[CH]SSCc1ccc([N+](=O)[O-])cc1 + [H] | 4.123 |
| tert-butyl | CC(C)(C)CSSCc1ccc([N+](=O)[O-])cc1 | CC(C)(C)[CH]SSCc1ccc([N+](=O)[O-])cc1 + [H] | 4.129 |
| H | CSSCc1ccc([N+](=O)[O-])cc1 | [CH2]SSCc1ccc([N+](=O)[O-])cc1 + [H] | 4.173 |
| fluoro | O=[N+]([O-])c1ccc(CSSCF)cc1 | O=[N+]([O-])c1ccc(CSS[CH]F)cc1 + [H] | 4.212 |

Deprotonation enthalpy:

| substituent | molecule | product | deprotonation enthalpy (eV) |
| --- | --- | --- | --- |
| nitro | N#CCCC[N+](=O)[O-] | N#CCC[CH-][N+](=O)[O-] | 14.889 |
| formyl | N#CCCCC=O | N#CCC[CH-]C=O | 15.275 |
| acetyl | CC(=O)CCCC#N | CC(=O)[CH-]CCC#N | 15.458 |
| methylsulfonyl | CS(=O)(=O)CCCC#N | CS(=O)(=O)[CH-]CCC#N | 15.477 |
| carboxy | N#CCCCC(=O)O | N#CCC[CH-]C(=O)O | 15.490 |
| methoxycarbonyl | COC(=O)CCCC#N | COC(=O)[CH-]CCC#N | 15.622 |
| carbamoyl | N#CCCCC(N)=O | N#CCC[CH-]C(N)=O | 15.762 |
| methylsulfinyl | CS(=O)CCCC#N | CS(=O)[CH-]CCC#N | 15.838 |